Computed conformers (gas phase, atoms numbered as in the SMILES, hydrogens last, ±0.1 kcal/mol):

**CC(C)(C)C(=O)CC(=O)Cc1ccccc1**

conformer: shape | energy above the lowest (kcal/mol)
1: C1-C2-C5-O6 2°; C2-C5-C7-C8 106°; C5-C7-C8-O9 -110°; C7-C8-C10-C11 64°; C8-C10-C11-C12 75° | 0.00
2: C1-C2-C5-O6 118°; C2-C5-C7-C8 -104°; C5-C7-C8-O9 112°; C7-C8-C10-C11 -67°; C8-C10-C11-C12 102° | 0.02
3: C1-C2-C5-O6 109°; C2-C5-C7-C8 -165°; C5-C7-C8-O9 -126°; C7-C8-C10-C11 27°; C8-C10-C11-C12 68° | 0.04
4: C1-C2-C5-O6 102°; C2-C5-C7-C8 168°; C5-C7-C8-O9 124°; C7-C8-C10-C11 -34°; C8-C10-C11-C12 115° | 0.10
5: C1-C2-C5-O6 -110°; C2-C5-C7-C8 -147°; C5-C7-C8-O9 108°; C7-C8-C10-C11 -47°; C8-C10-C11-C12 102° | 0.64

**CC(C)(C)C(=O)CC(=O)OC(F)(F)F**

1: C1-C2-C5-O6 103°; C2-C5-C7-C8 163°; C5-C7-C8-O9 107°; C7-C8-O10-C11 177°; C8-O10-C11-F12 63° | 0.00
2: C1-C2-C5-O6 105°; C2-C5-C7-C8 166°; C5-C7-C8-O9 105°; C7-C8-O10-C11 176°; C8-O10-C11-F12 -59° | 0.00
3: C1-C2-C5-O6 -141°; C2-C5-C7-C8 165°; C5-C7-C8-O9 -93°; C7-C8-O10-C11 -176°; C8-O10-C11-F12 -63° | 0.19
4: C1-C2-C5-O6 -107°; C2-C5-C7-C8 96°; C5-C7-C8-O9 -2°; C7-C8-O10-C11 -180°; C8-O10-C11-F12 180° | 0.67
5: C1-C2-C5-O6 140°; C2-C5-C7-C8 80°; C5-C7-C8-O9 -136°; C7-C8-O10-C11 180°; C8-O10-C11-F12 -61° | 0.93

**CC(C)(C)C(=O)CC(=O)Oc1ccccc1**

1: C1-C2-C5-O6 -143°; C2-C5-C7-C8 167°; C5-C7-C8-O9 101°; C7-C8-O10-C11 169°; C8-O10-C11-C12 -72° | 0.00
2: C1-C2-C5-O6 103°; C2-C5-C7-C8 165°; C5-C7-C8-O9 -88°; C7-C8-O10-C11 -169°; C8-O10-C11-C12 -111° | 0.08
3: C1-C2-C5-O6 145°; C2-C5-C7-C8 79°; C5-C7-C8-O9 -151°; C7-C8-O10-C11 180°; C8-O10-C11-C12 -133° | 0.90
4: C1-C2-C5-O6 139°; C2-C5-C7-C8 81°; C5-C7-C8-O9 -147°; C7-C8-O10-C11 178°; C8-O10-C11-C12 62° | 0.91
5: C1-C2-C5-O6 7°; C2-C5-C7-C8 107°; C5-C7-C8-O9 -30°; C7-C8-O10-C11 178°; C8-O10-C11-C12 -125° | 1.06

**CC(C)(C)C(=O)CC(=O)[N+](=O)[O-]**

1: C1-C2-C5-O6 11°; C2-C5-C7-C8 -160°; C5-C7-C8-O9 -117°; C7-C8-N10-O11 12° | 0.00
2: C1-C2-C5-O6 109°; C2-C5-C7-C8 -98°; C5-C7-C8-O9 3°; C7-C8-N10-O11 -4° | 2.50